Vibrations (computed, isolated molecules, harmonic)

CCC/C=C\CBr, C6H11Br

Harmonic vibrations (cm^-1): 33, 44, 105, 170, 239, 262, 304, 372, 491, 529, 645, 756, 780, 872, 888, 920, 944, 1006, 1042, 1081, 1104, 1126, 1198, 1233, 1252, 1287, 1298, 1356, 1377, 1421, 1438, 1485, 1497, 1500, 1510, 1512, 1707, 3031, 3037, 3037, 3073, 3087, 3111, 3114, 3122, 3139, 3169, 3190
Zero-point energy: 98.5 kcal/mol
Entropy at 298.15 K (vibrations below 60 cm^-1 counted as 60): 396.5 J/(mol K)
Rotational constants (GHz): 2.933, 0.827, 0.693

CCC/C=C/CC(=O)OC, C8H14O2

Harmonic vibrations (cm^-1): 15, 28, 62, 98, 132, 153, 172, 193, 246, 270, 322, 354, 366, 459, 537, 589, 693, 772, 813, 873, 902, 908, 947, 992, 1004, 1028, 1072, 1102, 1120, 1160, 1186, 1202, 1221, 1237, 1255, 1292, 1324, 1331, 1367, 1380, 1401, 1421, 1460, 1479, 1487, 1496, 1497, 1506, 1509, 1513, 1732, 1798, 3024, 3029, 3037, 3037, 3065, 3068, 3075, 3100, 3110, 3119, 3120, 3147, 3164, 3180
Zero-point energy: 131.2 kcal/mol
Entropy at 298.15 K (vibrations below 60 cm^-1 counted as 60): 457.1 J/(mol K)
Rotational constants (GHz): 2.884, 0.507, 0.460

CCC/C=C\CC(=O)OC, C8H14O2

Harmonic vibrations (cm^-1): 15, 33, 61, 105, 149, 157, 174, 232, 252, 298, 320, 375, 423, 512, 541, 599, 697, 752, 782, 869, 902, 919, 940, 965, 1003, 1021, 1067, 1082, 1104, 1154, 1186, 1207, 1223, 1233, 1257, 1291, 1296, 1354, 1368, 1376, 1417, 1442, 1466, 1479, 1496, 1496, 1500, 1509, 1511, 1519, 1719, 1798, 3029, 3032, 3040, 3042, 3066, 3072, 3084, 3104, 3118, 3127, 3142, 3147, 3179, 3180
Zero-point energy: 131.5 kcal/mol
Entropy at 298.15 K (vibrations below 60 cm^-1 counted as 60): 449.9 J/(mol K)
Rotational constants (GHz): 2.160, 0.721, 0.625

CCC/C=C/CC(=O)OO, C7H12O3

Harmonic vibrations (cm^-1): 16, 37, 70, 104, 107, 175, 236, 246, 289, 315, 341, 389, 441, 485, 535, 641, 740, 754, 830, 878, 895, 911, 948, 981, 996, 1034, 1064, 1098, 1124, 1135, 1191, 1256, 1273, 1295, 1320, 1332, 1340, 1384, 1402, 1418, 1471, 1487, 1501, 1501, 1508, 1516, 1725, 1794, 3018, 3033, 3036, 3052, 3060, 3080, 3110, 3118, 3126, 3130, 3165, 3511
Zero-point energy: 115.7 kcal/mol
Entropy at 298.15 K (vibrations below 60 cm^-1 counted as 60): 447.8 J/(mol K)
Rotational constants (GHz): 2.790, 0.437, 0.415

CCC/C=C\CC(=O)OO, C7H12O3

Harmonic vibrations (cm^-1): 20, 30, 61, 90, 115, 202, 231, 248, 273, 342, 378, 440, 478, 498, 566, 645, 720, 752, 818, 871, 890, 908, 946, 975, 992, 1001, 1045, 1070, 1124, 1132, 1194, 1257, 1279, 1292, 1304, 1336, 1351, 1387, 1417, 1432, 1481, 1493, 1501, 1502, 1508, 1514, 1708, 1790, 3024, 3034, 3036, 3075, 3085, 3092, 3111, 3118, 3141, 3145, 3181, 3515
Zero-point energy: 116.0 kcal/mol
Entropy at 298.15 K (vibrations below 60 cm^-1 counted as 60): 444.3 J/(mol K)
Rotational constants (GHz): 2.129, 0.679, 0.558

CCC/C=C\CC(C)(C)C, C10H20

Harmonic vibrations (cm^-1): 33, 44, 71, 97, 148, 216, 232, 242, 260, 277, 290, 324, 343, 378, 398, 414, 428, 554, 568, 709, 749, 785, 879, 902, 914, 935, 949, 953, 960, 978, 1009, 1034, 1057, 1071, 1072, 1124, 1140, 1210, 1238, 1261, 1282, 1290, 1301, 1325, 1331, 1345, 1386, 1400, 1401, 1416, 1426, 1445, 1482, 1485, 1488, 1493, 1495, 1500, 1507, 1511, 1514, 1515, 1524, 1709, 3014, 3018, 3020, 3022, 3027, 3032, 3033, 3064, 3074, 3089, 3093, 3096, 3099, 3102, 3107, 3107, 3111, 3115, 3126, 3153
Zero-point energy: 174.9 kcal/mol
Entropy at 298.15 K (vibrations below 60 cm^-1 counted as 60): 463.7 J/(mol K)
Rotational constants (GHz): 2.157, 0.620, 0.558